# Vibrations (computed, isolated molecules, harmonic)

## N#C[C@]1(CCC[C@H]2C[C@@H]3CC[C@@H]3[C@@H](C(N)=O)S2)CCCS1, C16H24N2OS2

Harmonic vibrations (cm^-1): 23, 36, 43, 60, 77, 84, 105, 128, 137, 146, 159, 181, 195, 213, 239, 253, 275, 325, 334, 347, 354, 361, 374, 398, 436, 482, 496, 504, 521, 546, 554, 574, 597, 615, 635, 676, 700, 702, 710, 748, 785, 819, 823, 844, 864, 873, 891, 903, 923, 932, 942, 962, 976, 992, 998, 1011, 1016, 1045, 1060, 1080, 1087, 1089, 1100, 1112, 1133, 1138, 1165, 1181, 1192, 1204, 1210, 1229, 1240, 1251, 1258, 1263, 1270, 1274, 1284, 1288, 1300, 1309, 1314, 1332, 1346, 1348, 1360, 1375, 1377, 1393, 1400, 1410, 1418, 1477, 1480, 1488, 1490, 1492, 1494, 1498, 1507, 1510, 1626, 1752, 2277, 3012, 3021, 3040, 3042, 3046, 3048, 3057, 3060, 3060, 3062, 3067, 3070, 3078, 3088, 3091, 3096, 3106, 3111, 3114, 3119, 3128, 3132, 3575, 3695
Zero-point energy: 241.2 kcal/mol
Entropy at 298.15 K (vibrations below 60 cm^-1 counted as 60): 624.1 J/(mol K)
Rotational constants (GHz): 0.584, 0.141, 0.131

## N#C[C@]1(CCCO)C[C@H](B(O)O)[C@](F)(NO)C1, C9H16BFN2O4

Harmonic vibrations (cm^-1): 32, 39, 67, 81, 94, 98, 110, 128, 141, 170, 197, 217, 229, 239, 267, 308, 320, 339, 362, 378, 386, 445, 456, 491, 524, 557, 572, 588, 609, 666, 681, 735, 748, 770, 797, 826, 872, 884, 911, 917, 956, 990, 1001, 1024, 1034, 1043, 1056, 1071, 1102, 1112, 1130, 1138, 1173, 1195, 1225, 1242, 1246, 1275, 1279, 1313, 1330, 1341, 1351, 1385, 1389, 1394, 1404, 1412, 1419, 1434, 1483, 1487, 1496, 1498, 1507, 1514, 2271, 3016, 3024, 3035, 3064, 3071, 3075, 3085, 3092, 3110, 3118, 3146, 3496, 3824, 3826, 3850, 3859
Zero-point energy: 168.2 kcal/mol
Entropy at 298.15 K (vibrations below 60 cm^-1 counted as 60): 570.7 J/(mol K)
Rotational constants (GHz): 0.672, 0.294, 0.247

## N#C[C@]1(CCCO)C[C@@H](B(O)O)[C@](F)(NO)C1, C9H16BFN2O4

Harmonic vibrations (cm^-1): 27, 37, 46, 81, 86, 102, 131, 138, 144, 194, 225, 243, 258, 263, 281, 309, 339, 353, 359, 397, 432, 446, 472, 497, 523, 548, 582, 594, 625, 666, 693, 708, 766, 772, 784, 811, 871, 901, 913, 949, 956, 999, 1013, 1019, 1036, 1053, 1062, 1086, 1099, 1108, 1134, 1151, 1168, 1189, 1198, 1237, 1255, 1267, 1285, 1308, 1325, 1329, 1344, 1358, 1378, 1405, 1415, 1419, 1439, 1457, 1485, 1490, 1501, 1507, 1510, 1530, 2276, 3006, 3026, 3032, 3039, 3055, 3067, 3082, 3088, 3101, 3140, 3155, 3512, 3760, 3824, 3850, 3861
Zero-point energy: 168.6 kcal/mol
Entropy at 298.15 K (vibrations below 60 cm^-1 counted as 60): 562.4 J/(mol K)
Rotational constants (GHz): 0.531, 0.362, 0.263

## N#C[C@]1(CCO)CCCS1, C7H11NOS

Harmonic vibrations (cm^-1): 46, 77, 141, 150, 155, 207, 256, 259, 304, 367, 414, 481, 498, 525, 606, 652, 702, 810, 864, 869, 926, 942, 952, 1000, 1044, 1048, 1106, 1113, 1132, 1184, 1210, 1248, 1258, 1286, 1299, 1333, 1340, 1371, 1381, 1462, 1472, 1483, 1493, 1508, 1530, 2275, 3019, 3051, 3054, 3063, 3064, 3072, 3107, 3109, 3134, 3139, 3857
Zero-point energy: 109.3 kcal/mol
Entropy at 298.15 K (vibrations below 60 cm^-1 counted as 60): 423.3 J/(mol K)
Rotational constants (GHz): 1.699, 0.847, 0.804

## N#C[C@]1(CO)C[C@@H](CCO)N1, C7H12N2O2

Harmonic vibrations (cm^-1): 80, 96, 128, 149, 186, 217, 256, 311, 338, 344, 392, 469, 523, 565, 576, 605, 626, 727, 766, 810, 865, 887, 918, 937, 967, 977, 1046, 1077, 1098, 1116, 1127, 1165, 1187, 1204, 1242, 1260, 1271, 1277, 1329, 1356, 1384, 1392, 1408, 1416, 1444, 1470, 1488, 1497, 1502, 1537, 2279, 3018, 3024, 3031, 3058, 3080, 3091, 3099, 3110, 3175, 3534, 3573, 3685
Zero-point energy: 122.6 kcal/mol
Entropy at 298.15 K (vibrations below 60 cm^-1 counted as 60): 420.0 J/(mol K)
Rotational constants (GHz): 1.850, 0.847, 0.684